**Calculated deprotonation enthalpies (isolated molecules, 298.15 K, ±0.5 kcal/mol)**

CC(C)(CS)Cc1ccccc1:

| ion formed | atom | deprotonation enthalpy (kcal/mol) |
| --- | --- | --- |
| CC(C)(C[S-])Cc1ccccc1 | S | 347.6 |

O=C(Br)CC(=O)C1CC1:

| ion formed | atom | deprotonation enthalpy (kcal/mol) |
| --- | --- | --- |
| O=C(Br)[CH-]C(=O)C1CC1 | C | 322.6 |
| O=C(Br)CC(=O)[C-]1CC1 | C | 365.3 |